**Effects of one substituent, calculated (gas phase, 298.15 K, from a machine-learned potential, ±0.5 kcal/mol)**

Deprotonation enthalpy

substituent: molecule | product | deprotonation enthalpy (kcal/mol)
- formyl: CC(C=O)CC1CC1 | C[C-](C=O)CC1CC1 | 363.1
- carbamoyl: CC(CC1CC1)C(N)=O | C[C-](CC1CC1)C(N)=O | 374.7
- carboxy: CC(CC1CC1)C(=O)O | C[C-](CC1CC1)C(=O)O | 368.8
- methylsulfonyl: CC(CC1CC1)S(C)(=O)=O | C[C-](CC1CC1)S(C)(=O)=O | 369.3
- cyano: CC(C#N)CC1CC1 | C[C-](C#N)CC1CC1 | 375.9
- nitro: CC(CC1CC1)[N+](=O)[O-] | C[C-](CC1CC1)[N+](=O)[O-] | 356.1
- methoxycarbonyl: COC(=O)C(C)CC1CC1 | COC(=O)[C-](C)CC1CC1 | 372.4
- acetyl: CC(=O)C(C)CC1CC1 | CC(=O)[C-](C)CC1CC1 | 369.1

Hydrogenation of the C=O bond with [H][H]

substituent: molecule | product | reaction enthalpy (kcal/mol)
- cyano: N#CCC(=O)C[N+](=O)[O-] | N#CCC(O)C[N+](=O)[O-] | -22.9
- methylsulfonyl: CS(=O)(=O)CC(=O)C[N+](=O)[O-] | CS(=O)(=O)CC(O)C[N+](=O)[O-] | -21.3
- amino: NCC(=O)C[N+](=O)[O-] | NCC(O)C[N+](=O)[O-] | -20.9
- benzyl: O=C(CCc1ccccc1)C[N+](=O)[O-] | O=[N+]([O-])CC(O)CCc1ccccc1 | -19.1
- ethynyl: C#CCC(=O)C[N+](=O)[O-] | C#CCC(O)C[N+](=O)[O-] | -21.5
- chloro: O=C(CCl)C[N+](=O)[O-] | O=[N+]([O-])CC(O)CCl | -22.4
- nitroamino: O=C(CN[N+](=O)[O-])C[N+](=O)[O-] | O=[N+]([O-])CC(O)CN[N+](=O)[O-] | -21.7
- nitrooxy: O=C(CO[N+](=O)[O-])C[N+](=O)[O-] | O=[N+]([O-])CC(O)CO[N+](=O)[O-] | -21.6
- mercapto: O=C(CS)C[N+](=O)[O-] | O=[N+]([O-])CC(O)CS | -21.2
- hydroxymethyl: O=C(CCO)C[N+](=O)[O-] | O=[N+]([O-])CC(O)CCO | -19.1
- cyclopropyl: O=C(CC1CC1)C[N+](=O)[O-] | O=[N+]([O-])CC(O)CC1CC1 | -19.5
- carboxy: O=C(O)CC(=O)C[N+](=O)[O-] | O=C(O)CC(O)C[N+](=O)[O-] | -21.4
- acetamido: CC(=O)NCC(=O)C[N+](=O)[O-] | CC(=O)NCC(O)C[N+](=O)[O-] | -21.4
- acetoxy: CC(=O)OCC(=O)C[N+](=O)[O-] | CC(=O)OCC(O)C[N+](=O)[O-] | -19.8
- methylthio: CSCC(=O)C[N+](=O)[O-] | CSCC(O)C[N+](=O)[O-] | -19.4
- methoxy: COCC(=O)C[N+](=O)[O-] | COCC(O)C[N+](=O)[O-] | -20.6
- bromo: O=C(CBr)C[N+](=O)[O-] | O=[N+]([O-])CC(O)CBr | -22.0
- ethyl: CCCC(=O)C[N+](=O)[O-] | CCCC(O)C[N+](=O)[O-] | -18.8
- nitro: O=C(C[N+](=O)[O-])C[N+](=O)[O-] | O=[N+]([O-])CC(O)C[N+](=O)[O-] | -23.6
- isopropyl: CC(C)CC(=O)C[N+](=O)[O-] | CC(C)CC(O)C[N+](=O)[O-] | -18.7